## Conformers, computed (gas phase, atoms numbered as in the SMILES, hydrogens last, ±0.4 kJ/mol)

### C=CCc1ccncc1

| conformer | shape | relative energy (kJ/mol) |
| --- | --- | --- |
| 1 | C1-C2-C3-C4 0°; C2-C3-C4-C5 89° | 0.0 |
| 2 | C1-C2-C3-C4 120°; C2-C3-C4-C5 101° | 0.7 |

### CN(CCO)C(=O)CCO

| conformer | shape | relative energy (kJ/mol) |
| --- | --- | --- |
| 1 | C1-N2-C3-C4 88°; N2-C3-C4-O5 58°; C3-C4-O5-H18 18°; C1-N2-C6-O7 -174°; N2-C6-C8-C9 177°; hydrogen bond O5-H···O7 1.99 Å; hydrogen bond O10-H···O7 2.10 Å | 0.0 |
| 2 | C1-N2-C3-C4 71°; N2-C3-C4-O5 63°; C3-C4-O5-H18 -66°; C1-N2-C6-O7 0°; N2-C6-C8-C9 -178°; hydrogen bond O10-H···O7 2.07 Å | 6.3 |
| 3 | C1-N2-C3-C4 107°; N2-C3-C4-O5 -59°; C3-C4-O5-H18 80°; C1-N2-C6-O7 175°; N2-C6-C8-C9 -177°; hydrogen bond O10-H···O7 2.07 Å | 6.4 |
| 4 | C1-N2-C3-C4 -88°; N2-C3-C4-O5 62°; C3-C4-O5-H18 74°; C1-N2-C6-O7 173°; N2-C6-C8-C9 177°; hydrogen bond O10-H···O7 2.06 Å | 7.5 |
| 5 | C1-N2-C3-C4 93°; N2-C3-C4-O5 -59°; C3-C4-O5-H18 76°; C1-N2-C6-O7 -3°; N2-C6-C8-C9 175°; hydrogen bond O10-H···O7 2.10 Å | 10.7 |

### NC(=O)COCBr

| conformer | shape | relative energy (kJ/mol) |
| --- | --- | --- |
| 1 | H8-N1-C2-O3 180°; N1-C2-C4-O5 7°; C2-C4-O5-C6 -179°; C4-O5-C6-Br7 73° | 0.0 |
| 2 | H8-N1-C2-O3 -169°; N1-C2-C4-O5 12°; C2-C4-O5-C6 85°; C4-O5-C6-Br7 75° | 4.1 |
| 3 | H8-N1-C2-O3 -175°; N1-C2-C4-O5 -166°; C2-C4-O5-C6 -75°; C4-O5-C6-Br7 -72° | 9.4 |

### CP(C)[C@@H](N)C(=O)NCc1ccc(Cl)cc1

| conformer | shape | relative energy (kJ/mol) |
| --- | --- | --- |
| 1 | C1-P2-C4-N5 172°; P2-C4-N5-H24 -158°; P2-C4-C6-O7 76°; C4-C6-N8-C9 172°; C6-N8-C9-C10 -79° | 0.0 |
| 2 | C1-P2-C4-N5 170°; P2-C4-N5-H24 -156°; P2-C4-C6-O7 76°; C4-C6-N8-C9 -178°; C6-N8-C9-C10 92° | 3.8 |
| 3 | C1-P2-C4-N5 -54°; P2-C4-N5-H24 -114°; P2-C4-C6-O7 -129°; C4-C6-N8-C9 -172°; C6-N8-C9-C10 86°; hydrogen bond N5-H···O7 2.09 Å | 8.3 |
| 4 | C1-P2-C4-N5 -87°; P2-C4-N5-H24 -37°; P2-C4-C6-O7 76°; C4-C6-N8-C9 176°; C6-N8-C9-C10 95° | 10.1 |
| 5 | C1-P2-C4-N5 48°; P2-C4-N5-H24 129°; P2-C4-C6-O7 -131°; C4-C6-N8-C9 178°; C6-N8-C9-C10 -90°; hydrogen bond N5-H···O7 2.09 Å | 12.5 |

### CC(C)COC(=O)NCO

| conformer | shape | relative energy (kJ/mol) |
| --- | --- | --- |
| 1 | C1-C2-C4-O5 59°; C2-C4-O5-C6 83°; C4-O5-C6-O7 1°; O5-C6-N8-C9 -170°; C6-N8-C9-O10 64° | 0.0 |
| 2 | C1-C2-C4-O5 175°; C2-C4-O5-C6 177°; C4-O5-C6-O7 0°; O5-C6-N8-C9 170°; C6-N8-C9-O10 -64° | 1.1 |
| 3 | C1-C2-C4-O5 62°; C2-C4-O5-C6 -177°; C4-O5-C6-O7 -2°; O5-C6-N8-C9 11°; C6-N8-C9-O10 68° | 9.3 |
| 4 | C1-C2-C4-O5 -61°; C2-C4-O5-C6 -178°; C4-O5-C6-O7 -2°; O5-C6-N8-C9 12°; C6-N8-C9-O10 67° | 10.1 |
| 5 | C1-C2-C4-O5 63°; C2-C4-O5-C6 107°; C4-O5-C6-O7 0°; O5-C6-N8-C9 11°; C6-N8-C9-O10 68° | 10.9 |

### C=CCCC(=O)SCOC(F)(F)F

| conformer | shape | relative energy (kJ/mol) |
| --- | --- | --- |
| 1 | C1-C2-C3-C4 -112°; C2-C3-C4-C5 68°; C3-C4-C5-O6 45°; C4-C5-S7-C8 -176°; C5-S7-C8-O9 90° | 0.0 |
| 2 | C1-C2-C3-C4 -118°; C2-C3-C4-C5 -176°; C3-C4-C5-O6 19°; C4-C5-S7-C8 -174°; C5-S7-C8-O9 87° | 0.9 |
| 3 | C1-C2-C3-C4 -116°; C2-C3-C4-C5 -178°; C3-C4-C5-O6 79°; C4-C5-S7-C8 174°; C5-S7-C8-O9 -87° | 1.6 |
| 4 | C1-C2-C3-C4 116°; C2-C3-C4-C5 -59°; C3-C4-C5-O6 104°; C4-C5-S7-C8 173°; C5-S7-C8-O9 -89° | 1.9 |
| 5 | C1-C2-C3-C4 115°; C2-C3-C4-C5 178°; C3-C4-C5-O6 82°; C4-C5-S7-C8 173°; C5-S7-C8-O9 -85° | 2.1 |